**Calculated bond lengths and angles (gas phase, atoms numbered as in the SMILES, hydrogens last)**

COC(=O)C[C@H](C)C1CC1

bond,length (Å)
C1-O2,1.431
O2-C3,1.343
C3=O4,1.206
C3-C5,1.503
C5-C6,1.532
C6-C7,1.523
C6-C8,1.508
C8-C9,1.500
C9-C10,1.506
C10-C8,1.503
C1-H11,1.087
C1-H12,1.087
C1-H13,1.084
C5-H14,1.089
C5-H15,1.091
C6-H16,1.094
C7-H17,1.091
C7-H18,1.089
C7-H19,1.090
C8-H20,1.084
C9-H21,1.081
C9-H22,1.079
C10-H23,1.080
C10-H24,1.079

angle,value (degrees)
C1-O2-C3,114.3
O2-C3-O4,123.2
O2-C3-C5,112.3
O4-C3-C5,124.5
C3-C5-C6,111.2
C5-C6-C7,110.1
C5-C6-C8,110.9
C7-C6-C8,111.0
C6-C8-C9,119.5
C6-C8-C10,120.3
C9-C8-C10,60.2
C8-C9-C10,60.0
C9-C10-C8,59.8

COC(=O)C[C@H](C)C=O

bond,length (Å)
C1-O2,1.432
O2-C3,1.340
C3=O4,1.205
C3-C5,1.506
C5-C6,1.516
C6-C7,1.529
C6-C8,1.509
C8=O9,1.207
C1-H10,1.087
C1-H11,1.086
C1-H12,1.084
C5-H13,1.089
C5-H14,1.092
C6-H15,1.093
C7-H16,1.088
C7-H17,1.090
C7-H18,1.090
C8-H19,1.105

angle,value (degrees)
C1-O2-C3,114.4
O2-C3-O4,123.7
O2-C3-C5,111.3
O4-C3-C5,125.0
C3-C5-C6,112.0
C5-C6-C7,112.1
C5-C6-C8,111.0
C7-C6-C8,108.5
C6-C8-O9,124.3

COC(=O)C[C@H](C)N(C)C

bond,length (Å)
C1-O2,1.430
O2-C3,1.344
C3=O4,1.204
C3-C5,1.503
C5-C6,1.530
C6-C7,1.527
C6-N8,1.464
N8-C9,1.452
N8-C10,1.449
C1-H11,1.087
C1-H12,1.087
C1-H13,1.084
C5-H14,1.088
C5-H15,1.090
C6-H16,1.091
C7-H17,1.090
C7-H18,1.089
C7-H19,1.090
C9-H20,1.089
C9-H21,1.088
C9-H22,1.099
C10-H23,1.089
C10-H24,1.089
C10-H25,1.100

angle,value (degrees)
C1-O2-C3,114.3
O2-C3-O4,123.5
O2-C3-C5,111.1
O4-C3-C5,125.4
C3-C5-C6,110.8
C5-C6-C7,110.3
C5-C6-N8,109.5
C7-C6-N8,115.5
C6-N8-C9,114.4
C6-N8-C10,112.3
C9-N8-C10,110.7

COC(=O)C[C@H](C)N=[N+]=[N-]

bond,length (Å)
C1-O2,1.433
O2-C3,1.339
C3=O4,1.205
C3-C5,1.505
C5-C6,1.519
C6-C7,1.517
C6-N8,1.483
N8=N9,1.234
N9=N10,1.133
C1-H11,1.087
C1-H12,1.083
C1-H13,1.086
C5-H14,1.092
C5-H15,1.089
C6-H16,1.091
C7-H17,1.089
C7-H18,1.087
C7-H19,1.089

angle,value (degrees)
C1-O2-C3,114.4
O2-C3-O4,123.7
O2-C3-C5,111.5
O4-C3-C5,124.8
C3-C5-C6,112.0
C5-C6-C7,111.2
C5-C6-N8,108.5
C7-C6-N8,108.0
C6-N8-N9,114.9
N8-N9-N10,173.4

COC(=O)C[C@H](C)OC

bond,length (Å)
C1-O2,1.432
O2-C3,1.342
C3=O4,1.205
C3-C5,1.506
C5-C6,1.514
C6-C7,1.518
C6-O8,1.420
O8-C9,1.410
C1-H10,1.087
C1-H11,1.087
C1-H12,1.084
C5-H13,1.092
C5-H14,1.089
C6-H15,1.095
C7-H16,1.088
C7-H17,1.089
C7-H18,1.090
C9-H19,1.093
C9-H20,1.094
C9-H21,1.086

angle,value (degrees)
C1-O2-C3,114.3
O2-C3-O4,123.4
O2-C3-C5,111.6
O4-C3-C5,125.0
C3-C5-C6,111.0
C5-C6-C7,111.9
C5-C6-O8,105.8
C7-C6-O8,111.1
C6-O8-C9,112.9

COC(=O)C[C@H](C)S

bond,length (Å)
C1-O2,1.433
O2-C3,1.340
C3=O4,1.206
C3-C5,1.505
C5-C6,1.519
C6-C7,1.521
C6-S8,1.822
C1-H9,1.087
C1-H10,1.087
C1-H11,1.083
C5-H12,1.090
C5-H13,1.094
C6-H14,1.088
C7-H15,1.090
C7-H16,1.091
C7-H17,1.088
S8-H18,1.337

angle,value (degrees)
C1-O2-C3,114.6
O2-C3-O4,123.4
O2-C3-C5,111.0
O4-C3-C5,125.6
C3-C5-C6,113.6
C5-C6-C7,110.7
C5-C6-S8,112.1
C7-C6-S8,107.3